**Conformers (computed, gas phase, atoms numbered as in the SMILES, hydrogens last, ±0.4 kJ/mol)**

CO[C@@H]1[C@@H](C(=O)O)N[C@H](O)C[C@@H]1/C=N/O

| conformer | shape | ΔE (kJ/mol) |
| --- | --- | --- |
| 1 | C1-O2-C3-C4 -87°; C3-C4-C5-O6 -27°; C4-C5-O7-H21 -4°; N8-C9-O10-H24 59°; C11-C12-C13-N14 120°; O2 on C3 axial; C5 on C4 axial; O10 on C9 equatorial; C13 on C12 equatorial; hydrogen bond O7-H···N8 1.98 Å | 0.0 |
| 2 | C1-O2-C3-C4 -170°; C3-C4-C5-O6 122°; C4-C5-O7-H21 11°; N8-C9-O10-H24 47°; C11-C12-C13-N14 119°; O2 on C3 equatorial; C5 on C4 equatorial; O10 on C9 axial; C13 on C12 axial; hydrogen bond O7-H···O2 1.81 Å | 3.8 |
| 3 | C1-O2-C3-C4 -69°; C3-C4-C5-O6 127°; C4-C5-O7-H21 -178°; N8-C9-O10-H24 -53°; C11-C12-C13-N14 120°; O2 on C3 axial; C5 on C4 axial; O10 on C9 equatorial; C13 on C12 equatorial | 4.1 |
| 4 | C1-O2-C3-C4 -86°; C3-C4-C5-O6 117°; C4-C5-O7-H21 179°; N8-C9-O10-H24 56°; C11-C12-C13-N14 123°; O2 on C3 axial; C5 on C4 axial; O10 on C9 equatorial; C13 on C12 equatorial | 5.8 |

C[C@@H](C1CCCC1)[C@@H]1CC[C@@H]2CCCCC[C@H]21

| conformer | shape | ΔE (kJ/mol) |
| --- | --- | --- |
| 1 | C1-C2-C3-C4 -59°; C1-C2-C8-C9 76° | 0.0 |
| 2 | C1-C2-C3-C4 45°; C1-C2-C8-C9 -75° | 2.0 |
| 3 | C1-C2-C3-C4 -176°; C1-C2-C8-C9 77° | 2.5 |
| 4 | C1-C2-C3-C4 47°; C1-C2-C8-C9 56° | 2.9 |
| 5 | C1-C2-C3-C4 -64°; C1-C2-C8-C9 -52° | 5.1 |

C[C@@H](C1CCCC1)[C@@H]1CC[C@H]2CCCCC[C@H]21

| conformer | shape | ΔE (kJ/mol) |
| --- | --- | --- |
| 1 | C1-C2-C3-C4 -65°; C1-C2-C8-C9 179° | 0.0 |
| 2 | C1-C2-C3-C4 -58°; C1-C2-C8-C9 -82° | 2.1 |
| 3 | C1-C2-C3-C4 -74°; C1-C2-C8-C9 62° | 6.1 |
| 4 | C1-C2-C3-C4 -166°; C1-C2-C8-C9 68° | 6.7 |
| 5 | C1-C2-C3-C4 -55°; C1-C2-C8-C9 178° | 8.9 |